Computed hydrolysis of the C(=O)-N bond with O by substituent (isolated molecules, 298.15 K, from a machine-learned potential, ±3 kJ/mol)

substituent: molecule, product, reaction enthalpy (kJ/mol)
carboxy: O=C(O)CNC(=O)COP(=O)(O)O, NCC(=O)O + O=C(O)COP(=O)(O)O, 40.2
benzyl: O=C(COP(=O)(O)O)NCCc1ccccc1, NCCc1ccccc1 + O=C(O)COP(=O)(O)O, 46.9
H: CNC(=O)COP(=O)(O)O, CN + O=C(O)COP(=O)(O)O, 36.8
mercapto: O=C(COP(=O)(O)O)NCS, NCS + O=C(O)COP(=O)(O)O, 27.5
acetoxy: CC(=O)OCNC(=O)COP(=O)(O)O, CC(=O)OCN + O=C(O)COP(=O)(O)O, 27.1
hydroxymethyl: O=C(COP(=O)(O)O)NCCO, NCCO + O=C(O)COP(=O)(O)O, 30.5